## Enthalpies of isomers of C9H7NOS, computed (isolated molecules, 298.15 K, machine-learned potential, ±0.5 kcal/mol)

| isomer | enthalpy above the lowest of these (kcal/mol) |
| --- | --- |
| Oc1ccc2ccc(S)nc2c1 | 0.0 |
| N#Cc1cccc(C(=O)CS)c1 | 15.0 |
| Sc1cccnc1-c1ccco1 | 26.1 |
| C=Cc1cc(-c2cccs2)on1 | 53.9 |